Computed conformers of N#C[C@@](O)(CC1CCC1)[N+](=O)[O-] (isolated molecules, atoms numbered as in the SMILES, hydrogens last, from a machine-learned potential, ±0.1 kcal/mol):

{"conformer": "1", "shape": "C2-C3-O4-H13 -87°; C2-C3-C5-C6 177°; C3-C5-C6-C7 177°; C2-C3-N10-O11 112°; hydrogen bond O4-H···O11 2.02 Å", "relative_energy_kcal_per_mol": 0.00}
{"conformer": "2", "shape": "C2-C3-O4-H13 -77°; C2-C3-C5-C6 -66°; C3-C5-C6-C7 180°; C2-C3-N10-O11 -76°", "relative_energy_kcal_per_mol": 0.25}
{"conformer": "3", "shape": "C2-C3-O4-H13 -78°; C2-C3-C5-C6 -64°; C3-C5-C6-C7 -177°; C2-C3-N10-O11 102°", "relative_energy_kcal_per_mol": 0.39}
{"conformer": "4", "shape": "C2-C3-O4-H13 -169°; C2-C3-C5-C6 61°; C3-C5-C6-C7 -176°; C2-C3-N10-O11 157°", "relative_energy_kcal_per_mol": 1.19}